**Calculated geometry and vibrations (isolated molecules, Å, at the energy minimum)**

**C/N=C(/C=O)CCC(C)=O, C7H11NO2**

Frequencies (harmonic, cm-1): 38, 52, 85, 106, 117, 131, 190, 228, 275, 312, 324, 393, 465, 491, 556, 582, 664, 750, 781, 872, 940, 978, 1013, 1033, 1045, 1086, 1096, 1168, 1191, 1208, 1249, 1316, 1368, 1376, 1387, 1408, 1429, 1463, 1469, 1474, 1487, 1503, 1519, 1693, 1750, 1772, 2987, 3031, 3037, 3045, 3061, 3097, 3108, 3116, 3135, 3146, 3165
Zero-point energy: 453.2 kJ/mol
Entropy at 298.15 K (vibrations below 60 cm^-1 counted as 60): 445.7 J/(mol K)
Rotational constants (GHz): 1.594, 1.060, 0.745

21
C7H11NO2
C -0.696 2.666 -1.251
O 2.883 -0.551 -0.508
H -1.680 2.854 -1.667
C -0.731 1.441 -0.377
H 0.506 1.959 1.245
H -0.383 -0.353 1.690
H -1.163 -2.555 1.633
C 0.495 1.188 0.469
C 0.703 -1.306 0.115
N -0.071 -2.287 -0.146
H 0.017 2.502 -2.060
O -1.691 0.699 -0.352
C -1.333 -2.413 0.564
H 1.390 1.359 -0.131
H -0.349 3.532 -0.687
C 1.978 -1.340 -0.663
H 2.030 -2.167 -1.388
H -1.945 -1.523 0.424
H -1.860 -3.282 0.182
C 0.525 -0.195 1.114
H 1.377 -0.229 1.796

**O=C(O)C[C@H](O)[C@H](O)C(F)(F)F, C5H7F3O4**

Frequencies (harmonic, cm-1): 38, 53, 92, 97, 129, 204, 244, 260, 298, 342, 387, 413, 434, 488, 526, 558, 586, 595, 636, 687, 698, 739, 851, 895, 928, 967, 1089, 1107, 1159, 1169, 1184, 1218, 1241, 1274, 1282, 1308, 1325, 1361, 1407, 1422, 1457, 1465, 1494, 1792, 3037, 3049, 3072, 3127, 3745, 3765, 3799
Zero-point energy: 355.8 kJ/mol
Entropy at 298.15 K (vibrations below 60 cm^-1 counted as 60): 450.6 J/(mol K)
Rotational constants (GHz): 1.651, 0.534, 0.477

19
C5H7F3O4
H 0.155 2.408 0.505
F -1.667 1.824 -1.276
H -0.956 -1.016 -0.786
H 0.430 0.894 2.267
C -0.327 1.430 0.604
C 0.540 0.429 -0.158
F -2.503 0.537 0.240
H -0.305 -1.303 0.813
H 1.035 -3.734 -1.360
O 2.097 -1.766 -0.994
H 2.346 -0.174 0.138
C -0.043 -0.977 -0.195
C -1.726 1.603 0.046
O 0.346 -3.153 -1.013
O 1.760 0.464 0.564
F -2.336 2.647 0.602
H 0.691 0.793 -1.177
C 0.925 -1.970 -0.770
O -0.463 1.064 1.951

**O=C(O)C[C@H](O)[C@@H](O)C(F)(F)F, C5H7F3O4**

Frequencies (harmonic, cm-1): 35, 54, 64, 100, 141, 204, 244, 254, 297, 323, 365, 418, 472, 497, 533, 553, 564, 595, 634, 689, 704, 763, 848, 894, 930, 970, 1078, 1104, 1156, 1174, 1191, 1213, 1225, 1246, 1300, 1320, 1346, 1379, 1409, 1428, 1445, 1460, 1470, 1796, 3048, 3061, 3086, 3112, 3759, 3764, 3770
Zero-point energy: 355.8 kJ/mol
Entropy at 298.15 K (vibrations below 60 cm^-1 counted as 60): 453.1 J/(mol K)
Rotational constants (GHz): 2.070, 0.447, 0.436

19
C5H7F3O4
H 2.196 0.567 0.284
F 1.617 -0.490 2.656
O -2.192 1.141 -2.595
O -2.048 1.967 -0.524
H -1.022 -0.388 0.843
C 1.015 -0.926 0.393
H 0.829 -1.814 -0.212
H -0.886 -0.765 -1.611
O 2.183 -0.323 -0.086
C -0.177 0.021 0.284
C -0.564 0.183 -1.180
F 2.175 -2.390 1.820
F 0.110 -1.993 2.292
H -2.866 1.831 -2.636
H 0.299 0.523 -1.755
O 0.247 1.247 0.845
C 1.235 -1.443 1.811
C -1.666 1.187 -1.364
H -0.486 1.865 0.735

**N#CC/C=C/C=C/C=C/Cl, C8H8ClN**

Frequencies (harmonic, cm-1): 51, 53, 78, 114, 161, 192, 220, 282, 285, 354, 364, 380, 487, 530, 678, 763, 809, 861, 883, 885, 938, 964, 978, 1024, 1039, 1163, 1173, 1214, 1239, 1264, 1314, 1326, 1338, 1345, 1377, 1473, 1621, 1674, 1702, 2303, 3047, 3082, 3146, 3152, 3157, 3165, 3177, 3210
Zero-point energy: 359.1 kJ/mol
Entropy at 298.15 K (vibrations below 60 cm^-1 counted as 60): 438.2 J/(mol K)
Rotational constants (GHz): 4.691, 0.267, 0.253

18
C8H8ClN
C -0.555 0.085 -0.645
H -1.776 0.162 -3.638
H 1.681 -1.427 3.646
H -0.125 1.439 -2.192
C -0.824 0.710 -1.798
C 0.644 0.327 0.128
Cl 3.772 -0.420 4.143
H 1.353 1.052 -0.257
C -2.970 -0.496 -2.068
H 2.825 0.657 1.691
N -3.680 -1.280 -1.603
C 0.910 -0.302 1.289
C 2.350 -0.698 3.215
C 2.107 -0.063 2.064
H -2.599 1.430 -2.758
C -2.054 0.492 -2.635
H 0.199 -1.026 1.673
H -1.258 -0.643 -0.255

**N#CC/C=C/C=C\C=C/Cl, C8H8ClN**

Frequencies (harmonic, cm-1): 39, 54, 58, 130, 164, 182, 193, 286, 340, 358, 408, 505, 525, 662, 702, 722, 772, 782, 842, 886, 939, 965, 981, 1015, 1033, 1045, 1158, 1226, 1239, 1264, 1297, 1339, 1356, 1378, 1454, 1472, 1602, 1666, 1700, 2303, 3049, 3084, 3159, 3164, 3175, 3188, 3196, 3233
Zero-point energy: 360.6 kJ/mol
Entropy at 298.15 K (vibrations below 60 cm^-1 counted as 60): 435.8 J/(mol K)
Rotational constants (GHz): 2.957, 0.359, 0.321

18
C8H8ClN
N -0.883 3.419 0.956
H -2.259 1.317 2.841
C -2.244 1.329 1.749
C -1.496 2.508 1.316
C 1.819 -0.447 -1.366
C -0.596 -0.054 0.431
H -3.280 1.445 1.427
C -1.673 0.043 1.221
H 3.485 0.195 -2.520
H -0.081 0.853 0.138
H 1.592 0.580 -1.113
Cl 3.438 -2.166 -2.691
C 0.980 -1.503 -0.848
H -0.639 -2.206 0.271
C 2.885 -0.623 -2.156
H 1.246 -2.512 -1.131
C -0.094 -1.326 -0.048
H -2.201 -0.853 1.524

**N#CC/C=C/C=C\C=C\Cl, C8H8ClN**

Frequencies (harmonic, cm-1): 41, 49, 113, 118, 149, 180, 220, 245, 304, 355, 384, 436, 470, 636, 664, 742, 814, 845, 868, 888, 945, 965, 984, 1012, 1043, 1052, 1172, 1236, 1239, 1265, 1297, 1317, 1352, 1369, 1448, 1472, 1608, 1666, 1701, 2303, 3048, 3083, 3154, 3162, 3172, 3175, 3196, 3208
Zero-point energy: 359.9 kJ/mol
Entropy at 298.15 K (vibrations below 60 cm^-1 counted as 60): 436.0 J/(mol K)
Rotational constants (GHz): 1.861, 0.403, 0.332

18
C8H8ClN
C -0.805 0.418 1.785
Cl 1.024 3.921 2.613
C 1.306 -0.613 -2.841
H -0.984 -2.439 -1.036
N 2.007 0.288 -3.026
H 0.508 0.196 -0.634
C -0.895 -0.561 0.861
C -0.170 -0.613 -0.392
C 0.411 -1.737 -2.576
H -1.566 -1.388 1.062
H -1.408 0.328 2.681
C 0.046 2.509 2.673
H -0.552 2.429 3.569
H 0.662 1.749 0.830
C -0.309 -1.622 -1.262
H 1.000 -2.656 -2.606
H -0.306 -1.803 -3.397
C 0.033 1.596 1.696